# Calculated reaction thermochemistry (gas phase, 298.15 K, ±2 kJ/mol)

{"reaction": "O=C1OC(Cl)CC1(S)Cl + hydrogen chloride (Cl) -> O=C1OC(Cl)CC1S + chlorine (ClCl)", "type": "reverse of the chlorination of a saturated carbon", "heat_of_reaction_kj_per_mol": 103.0, "gibbs_energy_of_reaction_kj_per_mol": 99.4}
{"reaction": "O=C1OC(Cl)(Cl)CC1S + hydrogen chloride (Cl) -> O=C1OC(Cl)CC1S + chlorine (ClCl)", "type": "reverse of the chlorination of a saturated carbon", "heat_of_reaction_kj_per_mol": 106.2, "gibbs_energy_of_reaction_kj_per_mol": 103.4}
{"reaction": "O=C1OC(O)CC1S + hydrogen chloride (Cl) -> O=C1OC(Cl)CC1S + water (O)", "type": "reverse of the exchange of chlorine for hydroxyl", "heat_of_reaction_kj_per_mol": 9.5, "gibbs_energy_of_reaction_kj_per_mol": 7.0}
{"reaction": "O=C1OC=CC1S + hydrogen chloride (Cl) -> O=C1OC(Cl)CC1S", "type": "reverse of the loss of hydrogen chloride", "heat_of_reaction_kj_per_mol": -65.5, "gibbs_energy_of_reaction_kj_per_mol": -20.6}